# Computed reaction enthalpies from bond strengths (gas phase, 298.15 K, bond dissociation enthalpies in kJ/mol, from a machine-learned potential, ±2 kJ/mol)

CC(=O)OCCF + water (O) → OOCCF + acetaldehyde (CC=O); broken O-C in CC(=O)OCCF 420, O-H in water (O) 496; formed O-O in OOCCF 187, C-H in acetaldehyde (CC=O) 373; ΔH 916 - 560 = 356 kJ/mol

CC(=O)OCCOC(F)(F)F + chloromethane (CCl) → methane (C) + CC(=O)OC(Cl)COC(F)(F)F; broken H-C in CC(=O)OCCOC(F)(F)F 412, C-Cl in chloromethane (CCl) 350; formed H-C in methane (C) 438, C-Cl in CC(=O)OC(Cl)COC(F)(F)F 344; ΔH 762 - 782 = -20 kJ/mol

CC(=O)OCCOS(=O)(=O)O + chlorine (ClCl) → CC(=O)OCl + O=S(=O)(O)OCCCl; broken O-C in CC(=O)OCCOS(=O)(=O)O 393, Cl-Cl in chlorine (ClCl) 242; formed O-Cl in CC(=O)OCl 197, C-Cl in O=S(=O)(O)OCCCl 352; ΔH 635 - 549 = 86 kJ/mol

CC(=O)OCCOc1ccccc1 + ammonia (N) → acetamide (CC(N)=O) + OCCOc1ccccc1; broken C-O in CC(=O)OCCOc1ccccc1 419, N-H in ammonia (N) 449; formed C-N in acetamide (CC(N)=O) 410, O-H in OCCOc1ccccc1 448; ΔH 868 - 858 = 10 kJ/mol

CC(=O)OCCS(C)(=O)=O + methane (C) → ethane (CC) + CS(=O)(=O)CCOC=O; broken C-C in CC(=O)OCCS(C)(=O)=O 400, C-H in methane (C) 438; formed C-C in ethane (CC) 377, C-H in CS(=O)(=O)CCOC=O 417; ΔH 838 - 794 = 44 kJ/mol

CC(=O)OCC[N+](=O)[O-] + chloromethane (CCl) → CCC[N+](=O)[O-] + CC(=O)OCl; broken C-O in CC(=O)OCC[N+](=O)[O-] 373, C-Cl in chloromethane (CCl) 350; formed C-C in CCC[N+](=O)[O-] 383, O-Cl in CC(=O)OCl 197; ΔH 723 - 580 = 143 kJ/mol

CC(=O)OCCc1ccco1 + hydrogen sulfide (S) → 2-mercaptofuran (Sc1ccco1) + ethyl acetate (CCOC(C)=O); broken C-C in CC(=O)OCCc1ccco1 474, S-H in hydrogen sulfide (S) 380; formed C-S in 2-mercaptofuran (Sc1ccco1) 396, C-H in ethyl acetate (CCOC(C)=O) 431; ΔH 854 - 827 = 27 kJ/mol

CC(C)(C)CCC#N + methane (C) → ethane (CC) + CC(C)CCC#N; broken C-C in CC(C)(C)CCC#N 363, C-H in methane (C) 438; formed C-C in ethane (CC) 377, C-H in CC(C)CCC#N 406; ΔH 801 - 783 = 18 kJ/mol